**Dog cut from silver, Ag60, calculated**

Root-mean-square spreads of the atoms along three axes (Å): as cut 6.8 × 3.2 × 1.7, relaxed 3.6 × 2.6 × 2.3

Energy released: 21.9 eV, error not measured